Reaction energies, computed (isolated molecules, 298.15 K, from a machine-learned potential, ±3 kJ/mol):

reaction: type | ΔH (kJ/mol) | ΔG (kJ/mol)
C=Cc1cccc(NC(=O)COC(C)=O)c1 + O ⇌ C=Cc1cccc(NC(=O)CO)c1 + CC(=O)O: hydrolysis of the C(=O)-O bond | 9 | -1
C=C(C)C[SiH3] + ClCl ⇌ C=C(C)C([SiH3])Cl + Cl: chlorination of a saturated carbon | -112 | -109
C=CC(N)C(=O)NCOC(C)=O + C ⇌ C=CC + CC(=O)OCNC(=O)CN: exchange of groups with methane | 18 | 6
CCC1CC(C(F)(F)F)C(=O)O1 + C ⇌ CCC1CC(C)C(=O)O1 + FC(F)F: exchange of groups with methane | 18 | 10
O=C(O)C(CC1CO1)c1ccco1 + ClCl ⇌ O=C(O)C(CC1CO1)c1ccc(Cl)o1 + Cl: chlorination of the aromatic ring | -110 | -107
O=C(NCS)c1cccc(Cc2ccccc2)c1 + C ⇌ Cc1cccc(Cc2ccccc2)c1 + O=CNCS: exchange of groups with methane | 39 | 24
C=CCC(=O)N(C)CN + [H][H] ⇌ CCCC(=O)N(C)CN: hydrogenation of the C=C bond | -129 | -92
NC(=O)c1cccc2ccc(Cl)cc12 + O[N+](=O)[O-] ⇌ NC(=O)c1c([N+](=O)[O-])ccc2ccc(Cl)cc12 + O: nitration of the aromatic ring with nitric acid | -107 | -100